## Computed conformers (gas phase, atoms numbered as in the SMILES, hydrogens last, from a machine-learned potential, ±0.1 kcal/mol)

### N[C@@H](CF)C(=O)NCF

{"conformer": "1", "shape": "H10-N1-C2-C3 -47°; N1-C2-C3-F4 -58°; N1-C2-C5-O6 -158°; C2-C5-N7-C8 -176°; C5-N7-C8-F9 92°", "delta_e_kcal_per_mol": 0.00}
{"conformer": "2", "shape": "H10-N1-C2-C3 -37°; N1-C2-C3-F4 52°; N1-C2-C5-O6 -167°; C2-C5-N7-C8 -177°; C5-N7-C8-F9 94°; hydrogen bond N7-H···N1 2.14 Å", "delta_e_kcal_per_mol": 0.23}
{"conformer": "3", "shape": "H10-N1-C2-C3 105°; N1-C2-C3-F4 -169°; N1-C2-C5-O6 11°; C2-C5-N7-C8 174°; C5-N7-C8-F9 -88°; hydrogen bond N1-H···O6 2.10 Å", "delta_e_kcal_per_mol": 1.55}
{"conformer": "4", "shape": "H10-N1-C2-C3 99°; N1-C2-C3-F4 -170°; N1-C2-C5-O6 16°; C2-C5-N7-C8 -173°; C5-N7-C8-F9 90°; hydrogen bond N1-H···O6 2.11 Å", "delta_e_kcal_per_mol": 1.58}
{"conformer": "5", "shape": "H10-N1-C2-C3 52°; N1-C2-C3-F4 -63°; N1-C2-C5-O6 136°; C2-C5-N7-C8 -19°; C5-N7-C8-F9 -79°", "delta_e_kcal_per_mol": 5.55}

### C=C[C@@H](CCO)S/C=C/Cc1ccccc1

{"conformer": "1", "shape": "C1-C2-C3-C4 128°; C2-C3-C4-C5 -64°; C3-C4-C5-O6 -63°; C4-C5-O6-H25 176°; C2-C3-S7-C8 62°", "delta_e_kcal_per_mol": 0.00}
{"conformer": "2", "shape": "C1-C2-C3-C4 124°; C2-C3-C4-C5 172°; C3-C4-C5-O6 49°; C4-C5-O6-H25 -78°; C2-C3-S7-C8 63°", "delta_e_kcal_per_mol": 0.01}
{"conformer": "3", "shape": "C1-C2-C3-C4 116°; C2-C3-C4-C5 180°; C3-C4-C5-O6 60°; C4-C5-O6-H25 -162°; C2-C3-S7-C8 148°", "delta_e_kcal_per_mol": 0.46}
{"conformer": "4", "shape": "C1-C2-C3-C4 130°; C2-C3-C4-C5 -168°; C3-C4-C5-O6 62°; C4-C5-O6-H25 67°; C2-C3-S7-C8 66°", "delta_e_kcal_per_mol": 0.67}
{"conformer": "5", "shape": "C1-C2-C3-C4 127°; C2-C3-C4-C5 -64°; C3-C4-C5-O6 -176°; C4-C5-O6-H25 -65°; C2-C3-S7-C8 61°", "delta_e_kcal_per_mol": 1.67}

### OCCn1cncc1C(F)(F)F

{"conformer": "1", "shape": "H13-O1-C2-C3 79°; O1-C2-C3-N4 -63°; C2-C3-N4-C5 85°; C7-C8-C9-F10 -3°", "delta_e_kcal_per_mol": 0.00}
{"conformer": "2", "shape": "H13-O1-C2-C3 165°; O1-C2-C3-N4 -68°; C2-C3-N4-C5 82°; C7-C8-C9-F10 118°", "delta_e_kcal_per_mol": 0.29}
{"conformer": "3", "shape": "H13-O1-C2-C3 -174°; O1-C2-C3-N4 -177°; C2-C3-N4-C5 85°; C7-C8-C9-F10 -4°", "delta_e_kcal_per_mol": 1.56}
{"conformer": "4", "shape": "H13-O1-C2-C3 -79°; O1-C2-C3-N4 180°; C2-C3-N4-C5 84°; C7-C8-C9-F10 -5°", "delta_e_kcal_per_mol": 1.60}
{"conformer": "5", "shape": "H13-O1-C2-C3 54°; O1-C2-C3-N4 54°; C2-C3-N4-C5 72°; C7-C8-C9-F10 117°", "delta_e_kcal_per_mol": 2.03}